Computed conformers (isolated molecules, atoms numbered as in the SMILES, hydrogens last, ±0.004 eV):

**CC(C)CC(=O)N(C)CCc1ccccc1**

conformer: shape | relative energy (eV)
1: C1-C2-C4-C5 69°; C2-C4-C5-O6 12°; C4-C5-N7-C8 4°; C5-N7-C9-C10 -71°; N7-C9-C10-C11 -50° | 0.000
2: C1-C2-C4-C5 168°; C2-C4-C5-O6 -11°; C4-C5-N7-C8 178°; C5-N7-C9-C10 -108°; N7-C9-C10-C11 66° | 0.001
3: C1-C2-C4-C5 -69°; C2-C4-C5-O6 -13°; C4-C5-N7-C8 2°; C5-N7-C9-C10 -78°; N7-C9-C10-C11 -55° | 0.018
4: C1-C2-C4-C5 -55°; C2-C4-C5-O6 103°; C4-C5-N7-C8 -5°; C5-N7-C9-C10 77°; N7-C9-C10-C11 57° | 0.038
5: C1-C2-C4-C5 169°; C2-C4-C5-O6 -14°; C4-C5-N7-C8 7°; C5-N7-C9-C10 -84°; N7-C9-C10-C11 179° | 0.067

**CC(C)CC(=O)N(C)CCl**

1: C1-C2-C4-C5 -167°; C2-C4-C5-O6 7°; C4-C5-N7-C8 -171°; C5-N7-C9-Cl10 -81° | 0.000
2: C1-C2-C4-C5 -178°; C2-C4-C5-O6 -100°; C4-C5-N7-C8 174°; C5-N7-C9-Cl10 81° | 0.021
3: C1-C2-C4-C5 -167°; C2-C4-C5-O6 7°; C4-C5-N7-C8 12°; C5-N7-C9-Cl10 -92° | 0.026
4: C1-C2-C4-C5 -57°; C2-C4-C5-O6 96°; C4-C5-N7-C8 177°; C5-N7-C9-Cl10 93° | 0.037
5: C1-C2-C4-C5 -175°; C2-C4-C5-O6 -98°; C4-C5-N7-C8 17°; C5-N7-C9-Cl10 -91° | 0.051

**CC(C)CC(=O)N(C)CS(C)(=O)=O**

1: C1-C2-C4-C5 168°; C2-C4-C5-O6 -12°; C4-C5-N7-C8 -4°; C5-N7-C9-S10 95°; N7-C9-S10-C11 -69° | 0.000
2: C1-C2-C4-C5 71°; C2-C4-C5-O6 4°; C4-C5-N7-C8 -3°; C5-N7-C9-S10 -100°; N7-C9-S10-C11 65° | 0.007
3: C1-C2-C4-C5 -65°; C2-C4-C5-O6 95°; C4-C5-N7-C8 -3°; C5-N7-C9-S10 -100°; N7-C9-S10-C11 66° | 0.013
4: C1-C2-C4-C5 61°; C2-C4-C5-O6 -98°; C4-C5-N7-C8 8°; C5-N7-C9-S10 -93°; N7-C9-S10-C11 74° | 0.028
5: C1-C2-C4-C5 -64°; C2-C4-C5-O6 1°; C4-C5-N7-C8 1°; C5-N7-C9-S10 98°; N7-C9-S10-C11 -67° | 0.069

**CC(C)CC(=O)N(C)C[N+](=O)[O-]**

1: C1-C2-C4-C5 167°; C2-C4-C5-O6 -7°; C4-C5-N7-C8 -12°; C5-N7-C9-N10 83°; N7-C9-N10-O11 -3° | 0.000
2: C1-C2-C4-C5 -70°; C2-C4-C5-O6 -7°; C4-C5-N7-C8 14°; C5-N7-C9-N10 -82°; N7-C9-N10-O11 2° | 0.001
3: C1-C2-C4-C5 179°; C2-C4-C5-O6 99°; C4-C5-N7-C8 10°; C5-N7-C9-N10 -83°; N7-C9-N10-O11 2° | 0.011
4: C1-C2-C4-C5 -66°; C2-C4-C5-O6 -59°; C4-C5-N7-C8 -13°; C5-N7-C9-N10 87°; N7-C9-N10-O11 178° | 0.024
5: C1-C2-C4-C5 -61°; C2-C4-C5-O6 98°; C4-C5-N7-C8 -17°; C5-N7-C9-N10 82°; N7-C9-N10-O11 -1° | 0.030

**CC(C)CC(=O)N(C)Cc1ccc(Cl)cc1**

1: C1-C2-C4-C5 167°; C2-C4-C5-O6 -10°; C4-C5-N7-C8 14°; C5-N7-C9-C10 -92°; N7-C9-C10-C11 -104° | 0.000
2: C1-C2-C4-C5 -168°; C2-C4-C5-O6 15°; C4-C5-N7-C8 -8°; C5-N7-C9-C10 99°; N7-C9-C10-C11 117° | 0.000
3: C1-C2-C4-C5 -70°; C2-C4-C5-O6 -7°; C4-C5-N7-C8 -12°; C5-N7-C9-C10 94°; N7-C9-C10-C11 -75° | 0.004
4: C1-C2-C4-C5 -166°; C2-C4-C5-O6 5°; C4-C5-N7-C8 8°; C5-N7-C9-C10 -97°; N7-C9-C10-C11 -115° | 0.007
5: C1-C2-C4-C5 172°; C2-C4-C5-O6 -70°; C4-C5-N7-C8 -10°; C5-N7-C9-C10 97°; N7-C9-C10-C11 112° | 0.012

**CC(C)CC(=O)N(C)Cc1ccccc1**

1: C1-C2-C4-C5 -69°; C2-C4-C5-O6 -11°; C4-C5-N7-C8 11°; C5-N7-C9-C10 -96°; N7-C9-C10-C11 70° | 0.000
2: C1-C2-C4-C5 -68°; C2-C4-C5-O6 -19°; C4-C5-N7-C8 -176°; C5-N7-C9-C10 -92°; N7-C9-C10-C11 19° | 0.000
3: C1-C2-C4-C5 167°; C2-C4-C5-O6 -7°; C4-C5-N7-C8 -11°; C5-N7-C9-C10 96°; N7-C9-C10-C11 104° | 0.003
4: C1-C2-C4-C5 -71°; C2-C4-C5-O6 -5°; C4-C5-N7-C8 -10°; C5-N7-C9-C10 99°; N7-C9-C10-C11 114° | 0.004
5: C1-C2-C4-C5 177°; C2-C4-C5-O6 99°; C4-C5-N7-C8 6°; C5-N7-C9-C10 -95°; N7-C9-C10-C11 -101° | 0.005